## Calculated isomers (gas phase, 298.15 K)

### C6H11NOS (±0.8 kJ/mol)

isomer                  enthalpy above the lowest of these (kJ/mol)
CN(C)/C=C\[C@@H](S)C=O  17
CN(C)/C=C/[C@@H](S)C=O  0

### C7H11NO3 (±2 kJ/mol)

isomer                                 enthalpy above the lowest of these (kJ/mol)
O=[N+]([O-])[C@@H]1CO[C@H]2CC[C@H]2C1  387
CO[C@@](O)(CCC#N)C(C)=O                82
CC(=O)/C=C/OCNC(C)=O                   70
CC(=O)CCO/C=C/C(N)=O                   66
CC(=O)CC(=O)CNC(C)=O                   0

### C10H18O (±0.9 kJ/mol)

isomer                          enthalpy above the lowest of these (kJ/mol)
C[C@@H]1CC[C@@H]2CCOC[C@@H]2C1  33
C[C@@H]1CC[C@@H]2CCOC[C@H]2C1   26
C[C@@H]1CC[C@H]2CCOC[C@H]2C1    13
C[C@@H]1CC[C@H]2CCOC[C@@H]2C1   0

### C8H15N3O (±0.9 kJ/mol)

isomer                          enthalpy above the lowest of these (kJ/mol)
C=CC[C@@H]1CCN[C@H](C(N)=O)N1   8
C=CC[C@@H]1CCN[C@@H](C(N)=O)N1  0

### C9H7NO (±0.9 kJ/mol)

isomer             enthalpy above the lowest of these (kJ/mol)
O/N=C/C#Cc1ccccc1  1
O/N=C\C#Cc1ccccc1  0

### C14H18N6O3 (±1.4 kJ/mol)

isomer                                                 enthalpy above the lowest of these (kJ/mol)
O=[N+]([O-])c1cc(/C(=N\O)NCc2cc3c([nH]2)CCCCC3)[nH]n1  1
O=[N+]([O-])c1cc(/C(=N/O)NCc2cc3c([nH]2)CCCCC3)[nH]n1  0

### C16H29FN2O3S (±1.4 kJ/mol)

isomer                                                          enthalpy above the lowest of these (kJ/mol)
COC(=O)[C@@]12OCSC[C@@H](F)[C@H]1N[C@H](C)C[C@@]2(C(C)C)N(C)C   45
COC(=O)[C@@]12OCSC[C@@H](F)[C@H]1N[C@@H](C)C[C@]2(C(C)C)N(C)C   32
COC(=O)[C@@]12OCSC[C@@H](F)[C@@H]1N[C@@H](C)C[C@]2(C(C)C)N(C)C  15
COC(=O)[C@@]12OCSC[C@@H](F)[C@H]1N[C@@H](C)C[C@@]2(C(C)C)N(C)C  0

### C11H22N4OS (±1.1 kJ/mol)

isomer                                    enthalpy above the lowest of these (kJ/mol)
CN1CN(C(C)(C)C/C=N\O)C[C@@H]2SCN[C@H]21   6
CN1CN(C(C)(C)C/C=N/O)C[C@@H]2SCN[C@H]21   5
CN1CN(C(C)(C)C/C=N\O)C[C@@H]2SCN[C@@H]21  1
CN1CN(C(C)(C)C/C=N/O)C[C@@H]2SCN[C@@H]21  0